Proton affinities, computed (isolated molecules, 298.15 K, from a machine-learned potential, ±2 kJ/mol)

**CC(=CCCl)c1ccc(N)cc1**

ion formed	atom	proton affinity (kJ/mol)
CC(=CCCl)c1ccc([NH3+])cc1	N	878.8

**CC(=CCO)N(C)C**

ion formed	atom	proton affinity (kJ/mol)
CC(=CCO)[NH+](C)C	N	981.7